Relaxed molecules, computed positions (Å). Atoms in the order of the SMILES, hydrogens last

28
C12H11F3OS
C 0.837 1.863 -3.230
C -0.323 2.020 -2.597
C -1.563 1.230 -2.914
C -1.897 0.335 -1.750
S -2.923 0.729 -0.549
O -1.186 -0.792 -1.836
C -1.239 -1.713 -0.738
C -0.399 -1.246 0.418
C -0.840 -1.441 1.722
C -0.050 -1.057 2.799
C 1.183 -0.463 2.565
C 2.045 -0.008 3.703
F 3.314 -0.408 3.551
F 1.620 -0.475 4.880
F 2.074 1.329 3.798
C 1.628 -0.252 1.263
C 0.840 -0.648 0.193
H 0.946 1.147 -4.034
H 1.704 2.449 -2.963
H -0.412 2.736 -1.788
H -1.394 0.616 -3.799
H -2.404 1.897 -3.086
H -2.273 -1.856 -0.431
H -0.844 -2.637 -1.156
H -1.813 -1.880 1.898
H -0.394 -1.209 3.811
H 2.589 0.212 1.090
H 1.178 -0.478 -0.820

Bonds of each atom but hydrogen, with their lengths:
C1: C2 1.331, H18 1.082, H19 1.080
C2: C1 1.331, C3 1.504, H20 1.084
C3: C2 1.504, C4 1.506, H21 1.090, H22 1.087
C4: C3 1.506, S5 1.628, O6 1.335
S5: C4 1.628
O6: C4 1.335, C7 1.434
C7: O6 1.434, C8 1.503, H23 1.088, H24 1.088
C8: C7 1.503, C9 1.390, C17 1.394
C9: C8 1.390, C10 1.390, H25 1.082
C10: C9 1.390, C11 1.388, H26 1.080
C11: C10 1.388, C12 1.498, C16 1.392
C12: C11 1.498, F13 1.339, F14 1.336, F15 1.341
F13: C12 1.339
F14: C12 1.336
F15: C12 1.341
C16: C11 1.392, C17 1.387, H27 1.081
C17: C8 1.394, C16 1.387, H28 1.081

Double bonds: C1=C2, C4=S5
Aromatic bonds: C8:C9, C8:C17, C9:C10, C10:C11, C11:C16, C16:C17

SMILES: C=CCC(=S)OCc1ccc(C(F)(F)F)cc1

22
C7H12O3
O 0.652 -1.054 1.620
C 0.745 -0.248 0.717
C 0.252 -0.406 -0.707
C -1.274 -0.596 -0.766
C -1.821 -1.674 0.162
O -1.072 -2.873 0.107
C 0.687 0.912 -1.371
C 0.714 1.931 -0.221
C 1.352 1.131 0.900
O 1.147 1.644 2.187
H 0.719 -1.287 -1.148
H -1.519 -0.842 -1.801
H -1.773 0.349 -0.534
H -2.838 -1.921 -0.138
H -1.862 -1.302 1.188
H -0.319 -2.741 0.692
H 1.686 0.813 -1.798
H 0.013 1.205 -2.174
H 1.259 2.839 -0.462
H -0.299 2.208 0.077
H 2.427 1.022 0.683
H 1.123 0.888 2.784

Bonds of each atom but hydrogen, with their lengths:
O1: C2 1.214
C2: O1 1.214, C3 1.515, C9 1.518
C3: C2 1.515, C4 1.539, C7 1.539, H11 1.090
C4: C3 1.539, C5 1.524, H12 1.092, H13 1.094
C5: C4 1.524, O6 1.415, H14 1.089, H15 1.092
O6: C5 1.415, H16 0.963
C7: C3 1.539, C8 1.537, H17 1.091, H18 1.089
C8: C7 1.537, C9 1.518, H19 1.086, H20 1.092
C9: C2 1.518, C8 1.518, O10 1.401, H21 1.102
O10: C9 1.401, H22 0.964

Double bond: O1=C2

SMILES: O=C1[C@@H](CCO)CC[C@H]1O

29
C11H15O2P
C -0.398 -0.981 -2.841
P 1.154 -1.406 -1.962
C 1.839 -2.669 -3.097
C 0.478 -2.497 -0.673
C 0.273 -2.130 0.595
C 0.567 -0.762 1.168
O 1.844 -0.278 0.911
O -0.448 0.086 0.644
C -0.677 1.274 1.290
C 0.176 1.829 2.239
C -0.172 3.039 2.836
C -1.343 3.698 2.490
C -2.181 3.137 1.529
C -1.853 1.930 0.933
H -0.157 -0.433 -3.751
H -0.997 -0.341 -2.195
H -0.972 -1.871 -3.099
H 2.154 -2.190 -4.023
H 2.712 -3.134 -2.642
H 1.103 -3.441 -3.330
H 0.196 -3.505 -0.967
H -0.179 -2.831 1.285
H 0.477 -0.786 2.255
H 1.988 -0.314 -0.048
H 1.112 1.353 2.487
H 0.493 3.471 3.571
H -1.598 4.640 2.953
H -3.096 3.639 1.247
H -2.498 1.474 0.194

Bonds of each atom but hydrogen, with their lengths:
C1: P2 1.834, H15 1.089, H16 1.089, H17 1.090
P2: C1 1.834, C3 1.831, C4 1.819
C3: P2 1.831, H18 1.089, H19 1.089, H20 1.092
C4: P2 1.819, C5 1.336, H21 1.087
C5: C4 1.336, C6 1.512, H22 1.082
C6: C5 1.512, O7 1.390, O8 1.423, H23 1.091
O7: C6 1.390, H24 0.970
O8: C6 1.423, C9 1.372
C9: O8 1.372, C10 1.391, C14 1.393
C10: C9 1.391, C11 1.393, H25 1.079
C11: C10 1.393, C12 1.388, H26 1.081
C12: C11 1.388, C13 1.393, H27 1.080
C13: C12 1.393, C14 1.386, H28 1.081
C14: C9 1.393, C13 1.386, H29 1.082

Double bond: C4=C5
Aromatic bonds: C9:C10, C9:C14, C10:C11, C11:C12, C12:C13, C13:C14

SMILES: CP(C)/C=C\[C@@H](O)Oc1ccccc1

15
C5H8ClF
F 0.324 -2.333 0.211
C -0.729 -1.559 0.686
C -0.536 -0.128 0.277
C -0.266 0.231 -1.204
C 0.695 1.338 -0.706
C 0.798 0.552 0.606
Cl 0.911 1.451 2.133
H -1.649 -1.970 0.271
H -0.744 -1.658 1.772
H -1.357 0.474 0.669
H 0.270 -0.571 -1.706
H -1.118 0.538 -1.802
H 1.616 1.517 -1.254
H 0.166 2.275 -0.546
H 1.617 -0.160 0.592

Bonds of each atom but hydrogen, with their lengths:
F1: C2 1.391
C2: F1 1.391, C3 1.501, H8 1.090, H9 1.091
C3: C2 1.501, C4 1.548, C6 1.533, H10 1.091
C4: C3 1.548, C5 1.548, H11 1.087, H12 1.085
C5: C4 1.548, C6 1.533, H13 1.087, H14 1.088
C6: C3 1.533, C5 1.533, Cl7 1.776, H15 1.085
Cl7: C6 1.776

SMILES: FC[C@@H]1CC[C@H]1Cl

27
C13H12O2
C -0.664 3.209 -1.931
C -1.239 2.605 -1.060
C -1.934 1.837 -0.025
C -2.769 0.727 -0.610
C -2.446 -0.572 -0.654
C -1.194 -1.183 -0.184
C -1.225 -2.441 0.430
C -0.060 -3.017 0.915
C 1.155 -2.348 0.792
C 1.209 -1.111 0.161
C 2.501 -0.361 0.035
C 2.522 0.918 0.840
O 1.592 1.421 1.410
O 3.755 1.468 0.830
C 0.038 -0.547 -0.337
H -0.162 3.750 -2.694
H -1.197 1.446 0.678
H -2.584 2.514 0.532
H -3.727 1.025 -1.016
H -3.186 -1.259 -1.048
H -2.170 -2.956 0.536
H -0.097 -3.986 1.394
H 2.060 -2.794 1.184
H 2.692 -0.073 -1.001
H 3.352 -0.966 0.346
H 3.688 2.287 1.339
H 0.090 0.399 -0.860

Bonds of each atom but hydrogen, with their lengths:
C1: C2 1.206, H16 1.062
C2: C1 1.206, C3 1.464
C3: C2 1.464, C4 1.507, H17 1.091, H18 1.091
C4: C3 1.507, C5 1.339, H19 1.082
C5: C4 1.339, C6 1.470, H20 1.084
C6: C5 1.470, C7 1.400, C15 1.395
C7: C6 1.400, C8 1.387, H21 1.081
C8: C7 1.387, C9 1.392, H22 1.082
C9: C8 1.392, C10 1.390, H23 1.082
C10: C9 1.390, C11 1.499, C15 1.392
C11: C10 1.499, C12 1.511, H24 1.092, H25 1.089
C12: C11 1.511, O13 1.201, O14 1.350
O13: C12 1.201
O14: C12 1.350, H26 0.967
C15: C6 1.395, C10 1.392, H27 1.082

Double bonds: C4=C5, C12=O13
Triple bond: C1#C2
Aromatic bonds: C6:C7, C6:C15, C7:C8, C8:C9, C9:C10, C10:C15

SMILES: C#CC/C=C\c1cccc(CC(=O)O)c1

23
C7H13NS2
C -1.038 2.374 1.195
C 0.033 1.846 0.606
C 0.218 0.430 0.138
S -1.405 -0.509 0.186
C -0.845 -2.084 0.727
C -0.376 -2.341 1.957
S -0.203 -1.225 3.283
N 0.894 0.407 -1.129
C 0.155 1.048 -2.204
C 1.325 -0.921 -1.516
H -1.938 1.801 1.370
H -1.029 3.407 1.513
H 0.911 2.460 0.437
H 0.846 -0.102 0.855
H -0.912 -2.896 0.016
H -0.050 -3.345 2.202
H -0.838 -0.208 2.679
H -0.756 0.495 -2.464
H 0.794 1.104 -3.084
H -0.124 2.059 -1.914
H 1.976 -0.844 -2.385
H 0.480 -1.575 -1.771
H 1.882 -1.379 -0.700

Bonds of each atom but hydrogen, with their lengths:
C1: C2 1.331, H11 1.081, H12 1.081
C2: C1 1.331, C3 1.503, H13 1.085
C3: C2 1.503, S4 1.876, N8 1.436, H14 1.092
S4: C3 1.876, C5 1.757
C5: S4 1.757, C6 1.341, H15 1.081
C6: C5 1.341, S7 1.742, H16 1.084
S7: C6 1.742, H17 1.343
N8: C3 1.436, C9 1.453, C10 1.449
C9: N8 1.453, H18 1.097, H19 1.089, H20 1.088
C10: N8 1.449, H21 1.089, H22 1.099, H23 1.089

Double bonds: C1=C2, C5=C6

SMILES: C=C[C@@H](S/C=C\S)N(C)C